**Electron affinities of radicals, computed (gas phase, 298.15 K, from a machine-learned potential, ±0.6 kcal/mol)**

| radical | anion | electron affinity (kcal/mol) |
| --- | --- | --- |
| [NH]C1CC(=O)N(Cc2ccccc2)C1 | [NH-]C1CC(=O)N(Cc2ccccc2)C1 | 32.0 |
| NC1[CH]C(=O)N(Cc2ccccc2)C1 | NC1[CH-]C(=O)N(Cc2ccccc2)C1 | 42.1 |
| NCC(O)c1nnc(N[O])s1 | NCC(O)c1nnc(N[O-])s1 | 44.1 |
| CC(=O)[CH]C1C=CC=CC=C1 | CC(=O)[CH-]C1C=CC=CC=C1 | 46.8 |
| [CH2]C(=O)CC1C=CC=CC=C1 | [CH2-]C(=O)CC1C=CC=CC=C1 | 47.9 |
| COCN=CCC[O] | COCN=CCC[O-] | 51.1 |
| CC(=O)ON1CC[C](S(C)(=O)=O)C1 | CC(=O)ON1CC[C-](S(C)(=O)=O)C1 | 52.3 |
| [CH2]C(=O)ON1CCC(S(C)(=O)=O)C1 | [CH2-]C(=O)ON1CCC(S(C)(=O)=O)C1 | 53.5 |
| Cc1nc([N]O)c(Sc2ccccc2S)c2ncsc12 | Cc1nc([N-]O)c(Sc2ccccc2S)c2ncsc12 | 53.5 |
| NCC(O)c1nnc([N]O)s1 | NCC(O)c1nnc([N-]O)s1 | 57.0 |
| [CH2]S(=O)(=O)C1CCN(OC(C)=O)C1 | [CH2-]S(=O)(=O)C1CCN(OC(C)=O)C1 | 57.2 |
| Cc1nc(NO)c(Sc2ccccc2[S])c2ncsc12 | Cc1nc(NO)c(Sc2ccccc2[S-])c2ncsc12 | 67.2 |
| NCC([O])c1nnc(NO)s1 | NCC([O-])c1nnc(NO)s1 | 70.1 |
| O=Cc1cccc(C(=O)[CH]C(=O)O)c1 | O=Cc1cccc(C(=O)[CH-]C(=O)O)c1 | 84.4 |
| [O]C(=O)CC(=O)c1cccc(C=O)c1 | O=Cc1cccc(C(=O)CC(=O)[O-])c1 | 94.9 |